## Calculated isomers (gas phase, 298.15 K)

### C9H21BBrN3O2 (±1.1 kJ/mol)

| isomer | relative enthalpy (kJ/mol) |
| --- | --- |
| CC[C@]1(NN)[C@H](B(O)O)CN[C@H]1[C@@H](C)CBr | 28 |
| CC[C@]1(NN)[C@H](B(O)O)CN[C@@H]1[C@@H](C)CBr | 19 |
| CC[C@@]1(NN)[C@H](B(O)O)CN[C@@H]1[C@H](C)CBr | 14 |
| CC[C@]1(NN)[C@H](B(O)O)CN[C@@H]1[C@H](C)CBr | 0 |

### C12H11FO (±3 kJ/mol)

| isomer | relative enthalpy (kJ/mol) |
| --- | --- |
| C=C/C=C(\CF)C(=O)c1ccccc1 | 85 |
| FCc1ccc(Cc2ccccc2)o1 | 31 |
| C=C/C=C(\Cc1ccccc1)C(=O)F | 15 |
| O=C1C=CC[C@H](c2ccc(F)cc2)C1 | 0 |

### C12H15N (±1 kJ/mol)

| isomer | relative enthalpy (kJ/mol) |
| --- | --- |
| C=CCN(C)/C=C\c1ccccc1 | 16 |
| C=CCN(C)/C=C/c1ccccc1 | 0 |

### C6H8F5NO2 (±3 kJ/mol)

| isomer | relative enthalpy (kJ/mol) |
| --- | --- |
| CO/C(COC(F)(F)F)=N/CC(F)F | 90 |
| FC(F)(F)OC(F)(F)[C@H]1NCCCO1 | 45 |
| CN(COC(F)(F)F)C(=O)CC(F)F | 0 |

### C10H17P (±0.9 kJ/mol)

| isomer | relative enthalpy (kJ/mol) |
| --- | --- |
| C=CC/C(=C/P(C)C)C1CC1 | 8 |
| C=CC/C(=C\P(C)C)C1CC1 | 0 |

### C7H13NO3 (±2 kJ/mol)

| isomer | relative enthalpy (kJ/mol) |
| --- | --- |
| CC(C)C[C@H](CC=O)[N+](=O)[O-] | 249 |
| COC(=O)[C@H](C=O)CN(C)C | 58 |
| CN(C)C[C@H](CC=O)C(=O)O | 8 |
| COC(=O)C[C@H](CN)CC=O | 0 |
| COCC[C@H](CC=O)C(N)=O | 0 |

### C15H18OS2 (±1.2 kJ/mol)

| isomer | relative enthalpy (kJ/mol) |
| --- | --- |
| C[C@@]1(Oc2cccc3c2CCS3)[C@H]2CCSC[C@H]21 | 5 |
| C[C@]1(Oc2cccc3c2CCS3)[C@H]2CCSC[C@H]21 | 0 |

### C7H14OS (±0.8 kJ/mol)

| isomer | relative enthalpy (kJ/mol) |
| --- | --- |
| OC[C@H]1CCCC[C@H]1S | 2 |
| OC[C@H]1CCCC[C@@H]1S | 0 |